Calculated tautomeric equilibria (gas phase, 298.15 K, from a machine-learned potential, ±0.5 kcal/mol):

{"tautomer_a": "CC(=O)Nc1coc(CO)n1", "tautomer_b": "CC(O)=Nc1coc(CO)n1", "delta_h_a_to_b_kcal_per_mol": 8.1, "delta_g_a_to_b_kcal_per_mol": 8.8, "b_at_equilibrium": "<1"}
{"tautomer_a": "CC(=O)Nc1coc(CO)n1", "tautomer_b": "C=C(O)Nc1coc(CO)n1", "delta_h_a_to_b_kcal_per_mol": 26.5, "delta_g_a_to_b_kcal_per_mol": 27.0, "b_at_equilibrium": "<1"}